Reaction thermochemistry, calculated (isolated molecules, 298.15 K, machine-learned potential, ±0.03 eV)

| reaction | type | ΔH (eV) |
| --- | --- | --- |
| CC(=O)OC=CCCN + Cl → CC(=O)OC(Cl)CCCN | addition of hydrogen chloride to the C=C bond | -0.646 |
| CC(=O)OC=CCCN + C=CC=C → CC(=O)OC1CC=CCC1CCN | Diels-Alder reaction with 1,3-butadiene | -1.780 |